Conformers, calculated (isolated molecules, atoms numbered as in the SMILES, hydrogens last, ±0.1 kcal/mol)

C#CCC(=C)CO/C=C\N(C)C:

conformer: shape, energy above the lowest (kcal/mol)
1: C2-C3-C4-C5 1°; C3-C4-C6-O7 -52°; C4-C6-O7-C8 -68°; C6-O7-C8-C9 163°; C8-C9-N10-C11 -163°, 0.00
2: C2-C3-C4-C5 0°; C3-C4-C6-O7 -52°; C4-C6-O7-C8 -67°; C6-O7-C8-C9 -164°; C8-C9-N10-C11 25°, 0.29
3: C2-C3-C4-C5 124°; C3-C4-C6-O7 -53°; C4-C6-O7-C8 177°; C6-O7-C8-C9 -145°; C8-C9-N10-C11 16°, 0.54
4: C2-C3-C4-C5 -1°; C3-C4-C6-O7 56°; C4-C6-O7-C8 -174°; C6-O7-C8-C9 156°; C8-C9-N10-C11 -150°, 0.72

C#CCC(=C)CO/C=C\O:

1: C2-C3-C4-C5 2°; C3-C4-C6-O7 -51°; C4-C6-O7-C8 -66°; C6-O7-C8-C9 -165°; C8-C9-O10-H20 1°, 0.00
2: C2-C3-C4-C5 120°; C3-C4-C6-O7 -53°; C4-C6-O7-C8 -66°; C6-O7-C8-C9 -173°; C8-C9-O10-H20 1°, 0.31
3: C2-C3-C4-C5 0°; C3-C4-C6-O7 -57°; C4-C6-O7-C8 173°; C6-O7-C8-C9 143°; C8-C9-O10-H20 -1°, 0.48
4: C2-C3-C4-C5 122°; C3-C4-C6-O7 -57°; C4-C6-O7-C8 169°; C6-O7-C8-C9 140°; C8-C9-O10-H20 0°, 0.54
5: C2-C3-C4-C5 -116°; C3-C4-C6-O7 -173°; C4-C6-O7-C8 79°; C6-O7-C8-C9 167°; C8-C9-O10-H20 -1°, 1.01

C#CCC(=C)CO/C=C/OC(C)=O:

1: C2-C3-C4-C5 -3°; C3-C4-C6-O7 55°; C4-C6-O7-C8 -177°; C6-O7-C8-C9 -1°; C8-C9-O10-C11 -177°, 0.00
2: C2-C3-C4-C5 -121°; C3-C4-C6-O7 55°; C4-C6-O7-C8 -178°; C6-O7-C8-C9 -1°; C8-C9-O10-C11 177°, 0.16
3: C2-C3-C4-C5 120°; C3-C4-C6-O7 -46°; C4-C6-O7-C8 -74°; C6-O7-C8-C9 1°; C8-C9-O10-C11 180°, 0.55
4: C2-C3-C4-C5 4°; C3-C4-C6-O7 -172°; C4-C6-O7-C8 81°; C6-O7-C8-C9 -7°; C8-C9-O10-C11 -171°, 1.43
5: C2-C3-C4-C5 0°; C3-C4-C6-O7 -54°; C4-C6-O7-C8 -67°; C6-O7-C8-C9 -165°; C8-C9-O10-C11 179°, 1.49